Conformers (computed, gas phase, atoms numbered as in the SMILES, hydrogens last, from a machine-learned potential, ±0.1 kcal/mol)

c1nc2ccc(OCN3CCC[C@@H]4CCCS[C@H]43)cc2o1

conformer: shape, energy above the lowest (kcal/mol)
- 1: C5-C6-O7-C8 6°; C6-O7-C8-N9 171°; O7-C8-N9-C10 70°, 0.00
- 2: C5-C6-O7-C8 -179°; C6-O7-C8-N9 -75°; O7-C8-N9-C10 -70°, 0.22
- 3: C5-C6-O7-C8 5°; C6-O7-C8-N9 177°; O7-C8-N9-C10 -68°, 0.42
- 4: C5-C6-O7-C8 5°; C6-O7-C8-N9 177°; O7-C8-N9-C10 66°, 1.06
- 5: C5-C6-O7-C8 35°; C6-O7-C8-N9 83°; O7-C8-N9-C10 63°, 1.10

CC(=O)CCOCC=O

- 1: C1-C2-C4-C5 165°; C2-C4-C5-O6 -82°; C4-C5-O6-C7 82°; C5-O6-C7-C8 -94°; O6-C7-C8-O9 6°, 0.00
- 2: C1-C2-C4-C5 178°; C2-C4-C5-O6 179°; C4-C5-O6-C7 180°; C5-O6-C7-C8 179°; O6-C7-C8-O9 -180°, 1.12
- 3: C1-C2-C4-C5 -173°; C2-C4-C5-O6 -177°; C4-C5-O6-C7 -175°; C5-O6-C7-C8 77°; O6-C7-C8-O9 -1°, 1.47
- 4: C1-C2-C4-C5 -179°; C2-C4-C5-O6 -180°; C4-C5-O6-C7 -179°; C5-O6-C7-C8 76°; O6-C7-C8-O9 -165°, 1.66
- 5: C1-C2-C4-C5 59°; C2-C4-C5-O6 -78°; C4-C5-O6-C7 176°; C5-O6-C7-C8 -77°; O6-C7-C8-O9 0°, 2.05